# Computed conformers of CC(=O)c1nonc1/C=N\O (gas phase, atoms numbered as in the SMILES, hydrogens last, machine-learned potential, ±0.4 kJ/mol)

conformer	shape	relative energy (kJ/mol)
1	C1-C2-C4-N5 0°; N7-C8-C9-N10 0°; C9-N10-O11-H16 -180°	0.0
2	C1-C2-C4-N5 -27°; N7-C8-C9-N10 131°; C9-N10-O11-H16 177°	1.5
3	C1-C2-C4-N5 -1°; N7-C8-C9-N10 0°; C9-N10-O11-H16 0°; hydrogen bond O11-H···N7 1.84 Å	1.7
4	C1-C2-C4-N5 -119°; N7-C8-C9-N10 -151°; C9-N10-O11-H16 177°	11.8